## Enthalpies of homolysis of COc1nc(CO)cc(Cc2ccccc2)n1 (computed, isolated molecules, 298.15 K, from a machine-learned potential, ±3 kJ/mol)

bond: radicals formed | enthalpy of homolysis (kJ/mol)
- C-H: COc1nc(CO)[c]c(Cc2ccccc2)n1 + [H] (hydrogen atom) | 484
- C-H: COc1nc(CO)cc(Cc2cc[c]cc2)n1 + [H] (hydrogen atom) | 473
- C-H: COc1nc(CO)cc(Cc2c[c]ccc2)n1 + [H] (hydrogen atom) | 471
- C-H: COc1nc(CO)cc(Cc2[c]cccc2)n1 + [H] (hydrogen atom) | 471
- C-O: C[O] (methoxy radical) + OCc1cc(Cc2ccccc2)n[c]n1 | 453
- O-H: COc1nc(C[O])cc(Cc2ccccc2)n1 + [H] (hydrogen atom) | 447
- C-H: [CH2]Oc1nc(CO)cc(Cc2ccccc2)n1 + [H] (hydrogen atom) | 415
- C-C: COc1n[c]cc(Cc2ccccc2)n1 + [CH2]O | 410
- C-C: [CH2]c1cc(CO)nc(OC)n1 + [c]1ccccc1 (phenyl radical) | 389
- C-C: COc1n[c]cc(CO)n1 + [CH2]c1ccccc1 (benzyl radical) | 371
- C-O: [CH2]c1cc(Cc2ccccc2)nc(OC)n1 + [OH] (hydroxyl radical) | 357
- C-H: COc1nc([CH]c2ccccc2)cc(CO)n1 + [H] (hydrogen atom) | 342
- C-H: COc1nc([CH]O)cc(Cc2ccccc2)n1 + [H] (hydrogen atom) | 332
- C-O: [CH3] (methyl radical) + [O]c1nc(CO)cc(Cc2ccccc2)n1 | 331